Conformers, calculated (gas phase, atoms numbered as in the SMILES, hydrogens last, ±0.4 kJ/mol):

**CC(C)c1ccc2cc(CO)oc2c1**

{"conformer": "1", "shape": "C1-C2-C4-C5 -62°; C8-C9-C10-O11 -114°; C9-C10-O11-H27 -56°", "energy_above_the_lowest_kj_per_mol": 0.00}
{"conformer": "2", "shape": "C1-C2-C4-C5 117°; C8-C9-C10-O11 114°; C9-C10-O11-H27 56°", "energy_above_the_lowest_kj_per_mol": 0.25}
{"conformer": "3", "shape": "C1-C2-C4-C5 62°; C8-C9-C10-O11 108°; C9-C10-O11-H27 -53°", "energy_above_the_lowest_kj_per_mol": 1.92}
{"conformer": "4", "shape": "C1-C2-C4-C5 62°; C8-C9-C10-O11 0°; C9-C10-O11-H27 -180°", "energy_above_the_lowest_kj_per_mol": 5.91}

**CC(C)c1ccc2cc([N+](=O)[O-])oc2c1**

{"conformer": "1", "shape": "C1-C2-C4-C5 62°; C8-C9-N10-O11 180°", "energy_above_the_lowest_kj_per_mol": 0.00}
{"conformer": "2", "shape": "C1-C2-C4-C5 118°; C8-C9-N10-O11 -180°", "energy_above_the_lowest_kj_per_mol": 0.51}

**CC(C)c1ccc2ccoc2c1**

{"conformer": "1", "shape": "C1-C2-C4-C5 62°", "energy_above_the_lowest_kj_per_mol": 0.00}
{"conformer": "2", "shape": "C1-C2-C4-C5 118°", "energy_above_the_lowest_kj_per_mol": 0.34}

**CCc1cc2ccc(C(=O)O)cc2o1**

{"conformer": "1", "shape": "C1-C2-C3-C4 117°; C7-C8-C9-O10 0°; C8-C9-O11-H23 180°", "energy_above_the_lowest_kj_per_mol": 0.00}
{"conformer": "2", "shape": "C1-C2-C3-C4 -116°; C7-C8-C9-O10 179°; C8-C9-O11-H23 -180°", "energy_above_the_lowest_kj_per_mol": 0.18}
{"conformer": "3", "shape": "C1-C2-C3-C4 -116°; C7-C8-C9-O10 19°; C8-C9-O11-H23 8°", "energy_above_the_lowest_kj_per_mol": 25.98}

**CCc1cc2ccc(C(=O)OC)cc2o1**

{"conformer": "1", "shape": "C1-C2-C3-C4 -1°; C7-C8-C9-O10 177°; C8-C9-O11-C12 180°", "energy_above_the_lowest_kj_per_mol": 0.00}
{"conformer": "2", "shape": "C1-C2-C3-C4 118°; C7-C8-C9-O10 0°; C8-C9-O11-C12 -180°", "energy_above_the_lowest_kj_per_mol": 0.20}
{"conformer": "3", "shape": "C1-C2-C3-C4 116°; C7-C8-C9-O10 179°; C8-C9-O11-C12 -180°", "energy_above_the_lowest_kj_per_mol": 0.39}
{"conformer": "4", "shape": "C1-C2-C3-C4 117°; C7-C8-C9-O10 180°; C8-C9-O11-C12 180°", "energy_above_the_lowest_kj_per_mol": 5.26}

**CCc1cc2ccc(C(N)=O)cc2o1**

{"conformer": "1", "shape": "C1-C2-C3-C4 116°; C7-C8-C9-N10 16°; C8-C9-N10-H23 23°", "energy_above_the_lowest_kj_per_mol": 0.00}
{"conformer": "2", "shape": "C1-C2-C3-C4 -117°; C7-C8-C9-N10 -160°; C8-C9-N10-H23 25°", "energy_above_the_lowest_kj_per_mol": 0.84}